Computed conformers (isolated molecules, atoms numbered as in the SMILES, hydrogens last, machine-learned potential, ±0.1 kcal/mol):

**C=C[C@H](S/C=C\C(F)(F)F)c1cccs1**

conformer	shape	ΔE (kcal/mol)
1	C1-C2-C3-S4 125°; C2-C3-S4-C5 173°; C3-S4-C5-C6 -178°; C5-C6-C7-F8 -125°; C2-C3-C11-C12 -99°	0.00
2	C1-C2-C3-S4 -116°; C2-C3-S4-C5 60°; C3-S4-C5-C6 176°; C5-C6-C7-F8 -116°; C2-C3-C11-C12 -121°	0.02
3	C1-C2-C3-S4 -116°; C2-C3-S4-C5 61°; C3-S4-C5-C6 173°; C5-C6-C7-F8 -112°; C2-C3-C11-C12 -125°	0.03
4	C1-C2-C3-S4 -116°; C2-C3-S4-C5 -72°; C3-S4-C5-C6 171°; C5-C6-C7-F8 9°; C2-C3-C11-C12 -14°	0.23
5	C1-C2-C3-S4 128°; C2-C3-S4-C5 -53°; C3-S4-C5-C6 -172°; C5-C6-C7-F8 -129°; C2-C3-C11-C12 -97°	0.70

**C=CO[C@H](/C=C/c1cccs1)P(C)C**

conformer	shape	ΔE (kcal/mol)
1	C1-C2-O3-C4 7°; C2-O3-C4-C5 -81°; O3-C4-C5-C6 -10°; C5-C6-C7-C8 -179°; O3-C4-P12-C13 -52°	0.00
2	C1-C2-O3-C4 177°; C2-O3-C4-C5 -76°; O3-C4-C5-C6 -10°; C5-C6-C7-C8 -180°; O3-C4-P12-C13 -51°	0.77
3	C1-C2-O3-C4 7°; C2-O3-C4-C5 -81°; O3-C4-C5-C6 -11°; C5-C6-C7-C8 8°; O3-C4-P12-C13 -52°	1.09
4	C1-C2-O3-C4 1°; C2-O3-C4-C5 -75°; O3-C4-C5-C6 144°; C5-C6-C7-C8 174°; O3-C4-P12-C13 -179°	1.40
5	C1-C2-O3-C4 -5°; C2-O3-C4-C5 -131°; O3-C4-C5-C6 -5°; C5-C6-C7-C8 180°; O3-C4-P12-C13 -50°	1.88

**CS[C@H]1CO[C@@H]2CCCS[C@@H]21**

conformer	shape	ΔE (kcal/mol)
1	C1-S2-C3-C4 172°; O5 on C6 axial; C3 on C11 equatorial	0.00
2	C1-S2-C3-C4 72°; O5 on C6 axial; C3 on C11 equatorial	0.94
3	C1-S2-C3-C4 156°; O5 on C6 equatorial; C3 on C11 axial	1.47
4	C1-S2-C3-C4 -64°; O5 on C6 equatorial; C3 on C11 axial	2.03
5	C1-S2-C3-C4 64°; O5 on C6 equatorial; C3 on C11 axial	2.40

**C=C[C@H](OC(=O)CC(C)=O)C(C)(C)C**

conformer	shape	ΔE (kcal/mol)
1	C1-C2-C3-O4 -127°; C2-C3-O4-C5 126°; C3-O4-C5-O6 -2°; O4-C5-C7-C8 -98°; C5-C7-C8-C9 -78°	0.00
2	C1-C2-C3-O4 -117°; C2-C3-O4-C5 88°; C3-O4-C5-O6 4°; O4-C5-C7-C8 -159°; C5-C7-C8-C9 -74°	0.18
3	C1-C2-C3-O4 -117°; C2-C3-O4-C5 91°; C3-O4-C5-O6 0°; O4-C5-C7-C8 -31°; C5-C7-C8-C9 97°	0.37
4	C1-C2-C3-O4 -126°; C2-C3-O4-C5 120°; C3-O4-C5-O6 1°; O4-C5-C7-C8 -174°; C5-C7-C8-C9 -72°	0.46
5	C1-C2-C3-O4 -125°; C2-C3-O4-C5 121°; C3-O4-C5-O6 2°; O4-C5-C7-C8 180°; C5-C7-C8-C9 71°	0.59

**CCc1coc([N+](=O)[O-])n1**

conformer	shape	ΔE (kcal/mol)
1	C1-C2-C3-C4 -117°; O5-C6-N7-O8 -178°	0.00
2	C1-C2-C3-C4 0°; O5-C6-N7-O8 0°	0.09

**OCc1cccc(/C=C/C2CC2)c1**

conformer	shape	ΔE (kcal/mol)
1	H14-O1-C2-C3 -55°; O1-C2-C3-C4 -49°; C6-C7-C8-C9 -169°; C8-C9-C10-C11 18°	0.00
2	H14-O1-C2-C3 55°; O1-C2-C3-C4 52°; C6-C7-C8-C9 -166°; C8-C9-C10-C11 91°	0.02
3	H14-O1-C2-C3 53°; O1-C2-C3-C4 -120°; C6-C7-C8-C9 12°; C8-C9-C10-C11 20°	0.07
4	H14-O1-C2-C3 -54°; O1-C2-C3-C4 135°; C6-C7-C8-C9 4°; C8-C9-C10-C11 -89°	0.08
5	H14-O1-C2-C3 -56°; O1-C2-C3-C4 -44°; C6-C7-C8-C9 -16°; C8-C9-C10-C11 -90°	0.08